Conformers (computed, gas phase, atoms numbered as in the SMILES, hydrogens last, machine-learned potential, ±0.4 kJ/mol):

CCc1c[nH]c(NC[C@H]2CC[C@@H]3NCC[C@@H]3CN2)n1

conformer,shape,ΔE (kJ/mol)
1,C1-C2-C3-C4 1°; N5-C6-N7-C8 -44°; C6-N7-C8-C9 107°; N7-C8-C9-C10 -170°; hydrogen bond N5-H···N18 2.21 Å,0.00
2,C1-C2-C3-C4 -116°; N5-C6-N7-C8 42°; C6-N7-C8-C9 -84°; N7-C8-C9-C10 -39°; hydrogen bond N5-H···N18 1.96 Å,3.84
3,C1-C2-C3-C4 -120°; N5-C6-N7-C8 171°; C6-N7-C8-C9 -174°; N7-C8-C9-C10 -64°,9.84
4,C1-C2-C3-C4 118°; N5-C6-N7-C8 37°; C6-N7-C8-C9 168°; N7-C8-C9-C10 175°,14.47
5,C1-C2-C3-C4 -117°; N5-C6-N7-C8 169°; C6-N7-C8-C9 -81°; N7-C8-C9-C10 175°,18.17

CC[C@H]1C[C@H](NO)[C@H](C#N)N[C@@H]1S

conformer,shape,ΔE (kJ/mol)
1,C1-C2-C3-C4 55°; C4-C5-N6-O7 -176°; C5-N6-O7-H24 -126°; N11-C12-S13-H28 -67°; C2 on C3 axial; N6 on C5 equatorial; C9 on C8 axial; S13 on C12 axial,0.00
2,C1-C2-C3-C4 164°; C4-C5-N6-O7 -176°; C5-N6-O7-H24 -126°; N11-C12-S13-H28 -70°; C2 on C3 axial; N6 on C5 equatorial; C9 on C8 axial; S13 on C12 axial,0.30
3,C1-C2-C3-C4 62°; C4-C5-N6-O7 168°; C5-N6-O7-H24 -124°; N11-C12-S13-H28 -58°; C2 on C3 equatorial; N6 on C5 axial; C9 on C8 equatorial; S13 on C12 equatorial,8.18
4,C1-C2-C3-C4 62°; C4-C5-N6-O7 78°; C5-N6-O7-H24 -130°; N11-C12-S13-H28 -57°; C2 on C3 equatorial; N6 on C5 axial; C9 on C8 equatorial; S13 on C12 equatorial,8.48
5,C1-C2-C3-C4 163°; C4-C5-N6-O7 73°; C5-N6-O7-H24 -127°; N11-C12-S13-H28 -69°; C2 on C3 axial; N6 on C5 equatorial; C9 on C8 axial; S13 on C12 axial,13.97

CC[C@H]1C[C@H](NO)[C@@H](C#N)N[C@H]1S

conformer,shape,ΔE (kJ/mol)
1,C1-C2-C3-C4 176°; C4-C5-N6-O7 178°; C5-N6-O7-H24 -122°; N11-C12-S13-H28 -153°; C2 on C3 equatorial; N6 on C5 axial; C9 on C8 axial; S13 on C12 axial,0.00
2,C1-C2-C3-C4 70°; C4-C5-N6-O7 177°; C5-N6-O7-H24 -122°; N11-C12-S13-H28 -46°; C2 on C3 equatorial; N6 on C5 axial; C9 on C8 axial; S13 on C12 axial,2.70
3,C1-C2-C3-C4 57°; C4-C5-N6-O7 -71°; C5-N6-O7-H24 126°; N11-C12-S13-H28 -60°; C2 on C3 axial; N6 on C5 equatorial; C9 on C8 equatorial; S13 on C12 equatorial,5.46
4,C1-C2-C3-C4 136°; C4-C5-N6-O7 -71°; C5-N6-O7-H24 127°; N11-C12-S13-H28 -53°; C2 on C3 axial; N6 on C5 equatorial; C9 on C8 equatorial; S13 on C12 equatorial,10.51
5,C1-C2-C3-C4 58°; C4-C5-N6-O7 -71°; C5-N6-O7-H24 127°; N11-C12-S13-H28 160°; C2 on C3 axial; N6 on C5 equatorial; C9 on C8 equatorial; S13 on C12 equatorial,12.77

CC[C@H]1C[C@@H](NO)[C@H](C#N)N[C@H]1S

conformer,shape,ΔE (kJ/mol)
1,C1-C2-C3-C4 180°; C4-C5-N6-O7 71°; C5-N6-O7-H24 -126°; N11-C12-S13-H28 -69°; C2 on C3 equatorial; N6 on C5 equatorial; C9 on C8 equatorial; S13 on C12 axial,0.00
2,C1-C2-C3-C4 180°; C4-C5-N6-O7 -61°; C5-N6-O7-H24 -124°; N11-C12-S13-H28 -68°; C2 on C3 equatorial; N6 on C5 equatorial; C9 on C8 equatorial; S13 on C12 axial,7.62
3,C1-C2-C3-C4 68°; C4-C5-N6-O7 -62°; C5-N6-O7-H24 -123°; N11-C12-S13-H28 -65°; C2 on C3 equatorial; N6 on C5 equatorial; C9 on C8 equatorial; S13 on C12 axial,10.06
4,C1-C2-C3-C4 178°; C4-C5-N6-O7 -61°; C5-N6-O7-H24 -124°; N11-C12-S13-H28 81°; C2 on C3 equatorial; N6 on C5 equatorial; C9 on C8 equatorial; S13 on C12 axial,10.66
5,C1-C2-C3-C4 180°; C4-C5-N6-O7 -68°; C5-N6-O7-H24 -59°; N11-C12-S13-H28 -71°; C2 on C3 equatorial; N6 on C5 equatorial; C9 on C8 equatorial; S13 on C12 axial,17.85

O=C(O)[C@H](CC(F)(F)F)C1CC1

conformer,shape,ΔE (kJ/mol)
1,O1-C2-O3-H13 0°; O1-C2-C4-C5 42°; C2-C4-C5-C6 77°; C4-C5-C6-F7 63°; C2-C4-C10-C11 -82°,0.00
2,O1-C2-O3-H13 1°; O1-C2-C4-C5 -136°; C2-C4-C5-C6 70°; C4-C5-C6-F7 -178°; C2-C4-C10-C11 -77°,3.08
3,O1-C2-O3-H13 -1°; O1-C2-C4-C5 43°; C2-C4-C5-C6 77°; C4-C5-C6-F7 -56°; C2-C4-C10-C11 -25°,4.59
4,O1-C2-O3-H13 -1°; O1-C2-C4-C5 95°; C2-C4-C5-C6 173°; C4-C5-C6-F7 -48°; C2-C4-C10-C11 -78°,7.65
5,O1-C2-O3-H13 1°; O1-C2-C4-C5 11°; C2-C4-C5-C6 137°; C4-C5-C6-F7 -63°; C2-C4-C10-C11 73°,11.51

C#CCCC(=O)OC(=O)CCN

conformer,shape,ΔE (kJ/mol)
1,C2-C3-C4-C5 -179°; C3-C4-C5-O6 3°; C4-C5-O7-C8 -155°; C5-O7-C8-O9 30°; O7-C8-C10-C11 -180°,0.00
2,C2-C3-C4-C5 178°; C3-C4-C5-O6 -2°; C4-C5-O7-C8 168°; C5-O7-C8-O9 148°; O7-C8-C10-C11 -158°,1.08
3,C2-C3-C4-C5 180°; C3-C4-C5-O6 8°; C4-C5-O7-C8 164°; C5-O7-C8-O9 145°; O7-C8-C10-C11 -56°,3.39
4,C2-C3-C4-C5 179°; C3-C4-C5-O6 -2°; C4-C5-O7-C8 161°; C5-O7-C8-O9 -49°; O7-C8-C10-C11 -105°,4.90
5,C2-C3-C4-C5 56°; C3-C4-C5-O6 -132°; C4-C5-O7-C8 -166°; C5-O7-C8-O9 -145°; O7-C8-C10-C11 154°,8.96